## Bond lengths and angles (computed, isolated molecules, atoms numbered as in the SMILES, hydrogens last)

### CC(=O)O[C@@H](Cl)Cc1ccco1

bond: length (Å)
- C1-C2: 1.495
- C2=O3: 1.198
- C2-O4: 1.365
- O4-C5: 1.405
- C5-Cl6: 1.789
- C5-C7: 1.516
- C7-C8: 1.484
- C8:C9: 1.356
- C9:C10: 1.433
- C10:C11: 1.354
- C11:O12: 1.361
- O12:C8: 1.364
- C1-H13: 1.087
- C1-H14: 1.089
- C1-H15: 1.084
- C5-H16: 1.085
- C7-H17: 1.089
- C7-H18: 1.088
- C9-H19: 1.075
- C10-H20: 1.075
- C11-H21: 1.074

angle: value (degrees)
- C1-C2-O3: 126.5
- C1-C2-O4: 110.2
- O3-C2-O4: 123.3
- C2-O4-C5: 116.0
- O4-C5-Cl6: 109.5
- O4-C5-C7: 108.1
- Cl6-C5-C7: 109.8
- C5-C7-C8: 111.5
- C7-C8-C9: 133.8
- C7-C8-O12: 116.1
- C9-C8-O12: 110.1
- C8-C9-C10: 106.4
- C9-C10-C11: 106.0
- C10-C11-O12: 110.6

### CC(=O)O[C@@H](F)CC(C)(C)C

bond: length (Å)
- C1-C2: 1.497
- C2=O3: 1.199
- C2-O4: 1.364
- O4-C5: 1.408
- C5-F6: 1.375
- C5-C7: 1.506
- C7-C8: 1.536
- C8-C9: 1.528
- C8-C10: 1.528
- C8-C11: 1.528
- C1-H12: 1.088
- C1-H13: 1.087
- C1-H14: 1.084
- C5-H15: 1.087
- C7-H16: 1.092
- C7-H17: 1.092
- C9-H18: 1.091
- C9-H19: 1.091
- C9-H20: 1.090
- C10-H21: 1.088
- C10-H22: 1.091
- C10-H23: 1.090
- C11-H24: 1.091
- C11-H25: 1.091
- C11-H26: 1.090

angle: value (degrees)
- C1-C2-O3: 126.2
- C1-C2-O4: 110.2
- O3-C2-O4: 123.6
- C2-O4-C5: 116.0
- O4-C5-F6: 107.2
- O4-C5-C7: 107.5
- F6-C5-C7: 110.7
- C5-C7-C8: 116.7
- C7-C8-C9: 106.9
- C7-C8-C10: 112.0
- C7-C8-C11: 110.7
- C9-C8-C10: 108.8
- C9-C8-C11: 108.8
- C10-C8-C11: 109.6